**Bond dissociation enthalpy by substituent, computed (isolated molecules, 298.15 K, ±0.5 kcal/mol)**

substituent,molecule,product,bond dissociation enthalpy (kcal/mol)
methyl,Cc1ccc(C(C)(C)C)o1,Cc1[c]cc(C(C)(C)C)o1 + [H],119.6
cyclopropyl,CC(C)(C)c1ccc(C2CC2)o1,CC(C)(C)c1c[c]c(C2CC2)o1 + [H],119.8
chloro,CC(C)(C)c1ccc(Cl)o1,CC(C)(C)c1c[c]c(Cl)o1 + [H],121.0
azido,CC(C)(C)c1ccc(N=[N+]=[N-])o1,CC(C)(C)c1c[c]c(N=[N+]=[N-])o1 + [H],121.3
methylsulfonyl,CC(C)(C)c1ccc(S(C)(=O)=O)o1,CC(C)(C)c1c[c]c(S(C)(=O)=O)o1 + [H],121.4

substituent,molecule,product,bond dissociation enthalpy (kcal/mol)
4-nitrophenyl,O=C[SiH2]OCc1ccc([N+](=O)[O-])cc1,O=C[SiH2]O[CH]c1ccc([N+](=O)[O-])cc1 + [H],83.2
carbamoyl,NC(=O)CO[SiH2]C=O,NC(=O)[CH]O[SiH2]C=O + [H],86.5
chloromethyl,O=C[SiH2]OCCCl,O=C[SiH2]O[CH]CCl + [H],95.0
phenoxy,O=C[SiH2]OCOc1ccccc1,O=C[SiH2]O[CH]Oc1ccccc1 + [H],96.8
H,CO[SiH2]C=O,[CH2]O[SiH2]C=O + [H],97.7

substituent,molecule,product,bond dissociation enthalpy (kcal/mol)
4-(trifluoromethyl)phenyl,NCC(CCl)c1ccc(C(F)(F)F)cc1,NC[CH]c1ccc(C(F)(F)F)cc1 + [CH2]Cl,76.7
carboxy,NCC(CCl)C(=O)O,NC[CH]C(=O)O + [CH2]Cl,83.4
hydroxy,NCC(O)CCl,NC[CH]O + [CH2]Cl,84.7
phenoxy,NCC(CCl)Oc1ccccc1,NC[CH]Oc1ccccc1 + [CH2]Cl,85.8
carboxymethyl,NCC(CCl)CC(=O)O,NC[CH]CC(=O)O + [CH2]Cl,87.7